Calculated forces (±0.2 kcal/mol/Å), one bond to hydrogen stretched or pressed. Atoms in the order of the SMILES, hydrogens last

molecule                              bond    relaxed length (Å)  length (Å)  force on H, away from its neighbour (kcal/mol/Å)  energy above the relaxed shape (kcal/mol)
C=C[C@H](C[C@H](C=C)P(C)C)[C@@H]1CO1  C2–H16  1.085               0.955       150.8                                             8.6